## Deprotonation enthalpies, computed (isolated molecules, 298.15 K, machine-learned potential, ±0.5 kcal/mol)

### O=C(O)c1ccc(O)nc1

ion formed: atom | deprotonation enthalpy (kcal/mol)
O=C(O)c1ccc([O-])nc1: O | 334.7
O=C([O-])c1ccc(O)nc1: O | 336.4

### C=CC(NC(C)=O)OC(C)=N

C=CC([N-]C(C)=O)OC(C)=N: N | 346.9
C=CC(NC([CH2-])=O)OC(C)=N: C | 364.8

### CSCC(=O)Oc1ccccc1

CS[CH-]C(=O)Oc1ccccc1: C | 351.1